# Calculated reaction thermochemistry (gas phase, 298.15 K, from a machine-learned potential, ±3 kJ/mol)

reaction: heat of reaction (kJ/mol), Gibbs energy of reaction (kJ/mol)
COCOS(=O)(=O)OC + O -> CO + COCOS(=O)(=O)O: 13.7, 11.5
COCOS(=O)(=O)OC + O -> COCO + COS(=O)(=O)O: 8.0, 2.6
COCOS(=O)(=O)OC + ClCl -> COS(=O)(=O)OCOCCl + Cl: -125.2, -121.1
COCOS(=O)(=O)OC + ClCl -> COC(Cl)OS(=O)(=O)OC + Cl: -123.7, -119.5